Conformers, calculated (isolated molecules, atoms numbered as in the SMILES, hydrogens last, machine-learned potential, ±0.4 kJ/mol):

CC(C)(C)[C@@H]1CCC[C@@H]1c1ccccc1

conformer: shape | relative energy (kJ/mol)
1: C1-C2-C5-C6 -62°; C8-C9-C10-C11 -46° | 0.00
2: C1-C2-C5-C6 -173°; C8-C9-C10-C11 154° | 9.26

CC(C)[C@@H]1CCC[C@@H]1Br

conformer: shape; relative energy (kJ/mol)
1: C1-C2-C4-C5 177°; 0.00
2: C1-C2-C4-C5 29°; 17.11

CC(C)[C@@H]1CCC[C@H]1Br

1: C1-C2-C4-C5 -177°; 0.00
2: C1-C2-C4-C5 -60°; 1.23
3: C1-C2-C4-C5 -66°; 3.57
4: C1-C2-C4-C5 -178°; 4.91